# Conformers (calculated, isolated molecules, atoms numbered as in the SMILES, hydrogens last, machine-learned potential, ±0.1 kcal/mol)

## CC(C)[C@H]1CC[C@@H]1Cc1ccccc1

conformer,shape,ΔE (kcal/mol)
1,C1-C2-C4-C5 67°; C6-C7-C8-C9 68°; C7-C8-C9-C10 -95°,0.00
2,C1-C2-C4-C5 63°; C6-C7-C8-C9 -56°; C7-C8-C9-C10 -90°,0.28
3,C1-C2-C4-C5 62°; C6-C7-C8-C9 -170°; C7-C8-C9-C10 -76°,0.56
4,C1-C2-C4-C5 -56°; C6-C7-C8-C9 69°; C7-C8-C9-C10 83°,1.38
5,C1-C2-C4-C5 179°; C6-C7-C8-C9 66°; C7-C8-C9-C10 -95°,1.58

## O=C1NC(=O)[C@H](B(O)O)[C@H]1O

conformer,shape,ΔE (kcal/mol)
1,C4-C6-B7-O8 33°; C6-B7-O8-H14 -6°; C6-B7-O9-H15 -178°; C6-C10-O11-H17 169°; hydrogen bond O8-H···O5 2.04 Å,0.00
2,C4-C6-B7-O8 -161°; C6-B7-O8-H14 -2°; C6-B7-O9-H15 -1°; C6-C10-O11-H17 162°; hydrogen bond O9-H···O5 2.05 Å,1.94
3,C4-C6-B7-O8 -77°; C6-B7-O8-H14 178°; C6-B7-O9-H15 -177°; C6-C10-O11-H17 159°,6.58

## O=C1NC(=O)[C@@H](B(O)O)[C@H]1O

conformer,shape,ΔE (kcal/mol)
1,C4-C6-B7-O8 170°; C6-B7-O8-H14 178°; C6-B7-O9-H15 0°; C6-C10-O11-H17 173°; hydrogen bond O9-H···O5 2.00 Å,0.00
2,C4-C6-B7-O8 -44°; C6-B7-O8-H14 7°; C6-B7-O9-H15 -179°; C6-C10-O11-H17 35°; hydrogen bond O8-H···O5 2.10 Å; hydrogen bond O11-H···O9 1.95 Å,1.13
3,C4-C6-B7-O8 39°; C6-B7-O8-H14 177°; C6-B7-O9-H15 -178°; C6-C10-O11-H17 149°,3.86

## C[C@H](c1cc[nH]c1)[C@H]1CCNCN1

conformer,shape,ΔE (kcal/mol)
1,C1-C2-C3-C4 -42°; C1-C2-C8-C9 63°; C2 on C8 equatorial,0.00
2,C1-C2-C3-C4 -41°; C1-C2-C8-C9 63°; C2 on C8 equatorial,0.53
3,C1-C2-C3-C4 -61°; C1-C2-C8-C9 178°; C2 on C8 equatorial,0.68
4,C1-C2-C3-C4 -61°; C1-C2-C8-C9 179°; C2 on C8 equatorial,0.81
5,C1-C2-C3-C4 -67°; C1-C2-C8-C9 -75°; C2 on C8 equatorial,2.38

## C[C@H](c1cc[nH]c1)[C@@H]1CCNCN1

conformer,shape,ΔE (kcal/mol)
1,C1-C2-C3-C4 -45°; C1-C2-C8-C9 -167°; C2 on C8 equatorial,0.00
2,C1-C2-C3-C4 144°; C1-C2-C8-C9 -168°; C2 on C8 equatorial,0.52
3,C1-C2-C3-C4 172°; C1-C2-C8-C9 63°; C2 on C8 equatorial,1.54
4,C1-C2-C3-C4 -41°; C1-C2-C8-C9 61°; C2 on C8 equatorial,1.85
5,C1-C2-C3-C4 144°; C1-C2-C8-C9 -60°; C2 on C8 equatorial,2.78

## CCCC(=O)N[C@](Sc1ccccc1)(C(N)=O)c1nccnn1

conformer,shape,ΔE (kcal/mol)
1,C1-C2-C3-C4 179°; C2-C3-C4-O5 19°; C3-C4-N6-C7 -177°; C4-N6-C7-S8 -93°; N6-C7-S8-C9 50°,0.00
2,C1-C2-C3-C4 179°; C2-C3-C4-O5 -70°; C3-C4-N6-C7 180°; C4-N6-C7-S8 -58°; N6-C7-S8-C9 -139°; hydrogen bond N6-H···O17 2.07 Å; hydrogen bond N16-H···N23 2.12 Å,0.05
3,C1-C2-C3-C4 -58°; C2-C3-C4-O5 120°; C3-C4-N6-C7 -169°; C4-N6-C7-S8 -174°; N6-C7-S8-C9 -157°; hydrogen bond N16-H···N23 1.91 Å,0.70
4,C1-C2-C3-C4 -180°; C2-C3-C4-O5 21°; C3-C4-N6-C7 -174°; C4-N6-C7-S8 -94°; N6-C7-S8-C9 47°,0.96
5,C1-C2-C3-C4 59°; C2-C3-C4-O5 -122°; C3-C4-N6-C7 175°; C4-N6-C7-S8 -58°; N6-C7-S8-C9 -138°; hydrogen bond N16-H···N19 2.21 Å,1.40